Geometry, calculated (gas phase, Å, at the energy minimum)

N[C@H]1C[C@H](Br)[C@]1(Cl)NC(=O)[C@H]1CNC[C@@H]1/C=N/O, C10H16BrClN4O2:

Rotational constants (GHz): 0.371, 0.245, 0.183

34
C10H16BrClN4O2
H -2.59 0.69 -2.84
N 1.93 3.09 1.46
H -2.11 -3.41 1.67
Cl -0.57 1.95 2.95
C -1.51 0.73 -2.62
C -1.24 0.04 -1.28
H -2.17 -0.21 -0.77
H -0.11 -2.06 -3.67
N -0.72 -0.04 -3.59
C 2.44 1.07 2.89
C -0.86 -2.48 -0.86
N -1.46 -2.37 0.26
C 0.51 0.91 1.92
O -1.67 -3.63 0.84
C -0.51 -1.27 -1.66
H 1.44 3.36 0.61
Br 1.86 -1.67 2.12
H -1.19 1.77 -2.61
O 0.03 1.99 -0.61
C -0.42 0.90 -0.33
H 0.57 -1.12 -1.57
H -1.83 -1.84 -3.26
H -0.67 -0.58 1.06
H 1.47 3.55 2.23
C -0.82 -1.42 -3.15
H -1.05 0.09 -4.53
H 3.46 0.70 2.85
H 2.27 1.19 0.73
H 2.33 1.75 3.74
N -0.21 0.30 0.88
H 0.83 -0.22 3.84
C 1.85 1.68 1.61
H -0.58 -3.46 -1.23
C 1.31 0.02 2.90

N[C@H]1C[C@H](Br)[C@@]1(Cl)NC(=O)[C@H]1CNC[C@H]1/C=N/O, C10H16BrClN4O2:

Rotational constants (GHz): 0.445, 0.189, 0.175

34
C10H16BrClN4O2
C -0.36 -0.05 2.36
H 0.80 0.21 -4.47
N -0.25 -0.77 -0.68
H 0.52 1.48 0.96
H 0.08 4.14 2.84
H -1.56 -2.83 0.89
H 0.29 -1.49 -0.21
H -1.08 1.11 -3.15
H 1.08 -1.29 3.41
H -0.64 2.15 -1.09
N 0.20 1.92 -1.62
H -1.55 -2.50 2.63
H 2.03 -0.12 -1.69
H 0.70 -3.09 1.98
H 1.84 1.39 -3.62
C -0.04 -0.51 -2.05
Cl -1.05 -1.59 -3.09
Br 2.28 -2.12 -3.11
C 1.09 0.61 -3.51
H 1.70 -0.65 1.89
O -2.11 0.52 -0.49
C -1.43 -0.71 1.45
C 0.81 -1.06 2.37
H -0.79 0.04 3.36
C 1.43 -0.50 -2.51
C -0.14 0.94 -2.63
O 0.30 3.50 2.16
H -2.43 -0.43 1.77
C 0.05 1.32 1.93
N 0.33 -2.23 1.63
C -1.14 -2.19 1.67
H 0.52 2.77 -2.07
N -0.15 2.30 2.73
C -1.32 -0.27 -0.00

N[C@H]1C[C@H](Br)[C@@]1(Cl)NC(=O)[C@@H]1CNC[C@H]1/C=N\O, C10H16BrClN4O2:

Rotational constants (GHz): 0.471, 0.198, 0.161

34
C10H16BrClN4O2
N -0.92 -0.00 0.21
Br -2.87 -0.12 3.38
C -1.99 -2.37 0.28
H -2.63 -2.62 -0.56
H -0.26 -2.70 -0.72
H 3.82 1.73 -0.47
C -0.38 -0.00 -1.04
H 3.29 0.09 -0.88
H 0.02 2.03 -1.39
H 1.56 0.60 0.63
H -2.21 -3.46 2.24
N 0.91 3.09 1.42
C -1.98 -0.84 0.60
Cl -3.57 -0.16 0.08
C -2.00 -1.24 2.08
H -0.97 -1.34 2.41
C 1.44 0.91 -2.56
N -0.64 -2.89 0.21
O 0.20 2.01 2.00
C 1.68 1.33 -0.16
C -2.58 -2.60 1.69
H 2.13 3.51 -0.07
H 0.96 1.32 -3.44
H 3.41 1.40 -2.91
C 0.61 1.12 -1.29
H -0.66 0.74 0.85
O -0.68 -0.82 -1.89
N 2.68 1.61 -2.25
H -3.67 -2.59 1.68
H -0.26 2.43 2.73
H -0.65 -3.89 0.34
C 3.01 1.15 -0.90
C 1.59 2.71 0.41
H 1.58 -0.17 -2.72